Computed conformers (isolated molecules, atoms numbered as in the SMILES, hydrogens last, from a machine-learned potential, ±0.1 kcal/mol)

CN(C)[C@](N)(F)[C@H]1CC[C@H](OC(F)(F)F)C[C@H](B(O)OP(C)C)C1

conformer	shape	relative energy (kcal/mol)
1	C1-N2-C4-N5 54°; N2-C4-N5-H31 -77°; N2-C4-C7-C8 178°; C9-C10-O11-C12 129°; C10-O11-C12-F13 177°	0.00
2	C1-N2-C4-N5 44°; N2-C4-N5-H31 -63°; N2-C4-C7-C8 -179°; C9-C10-O11-C12 122°; C10-O11-C12-F13 59°	0.19
3	C1-N2-C4-N5 54°; N2-C4-N5-H31 38°; N2-C4-C7-C8 178°; C9-C10-O11-C12 128°; C10-O11-C12-F13 58°	0.64
4	C1-N2-C4-N5 -71°; N2-C4-N5-H31 -176°; N2-C4-C7-C8 53°; C9-C10-O11-C12 125°; C10-O11-C12-F13 59°	1.15
5	C1-N2-C4-N5 48°; N2-C4-N5-H31 180°; N2-C4-C7-C8 -44°; C9-C10-O11-C12 113°; C10-O11-C12-F13 61°	3.70

CCCc1ccc(CS[C@]23CCCC[C@H]2CCNC3)cn1

conformer	shape	relative energy (kcal/mol)
1	C1-C2-C3-C4 63°; C2-C3-C4-C5 -111°; C6-C7-C8-S9 -54°; C7-C8-S9-C10 -67°; C8-S9-C10-C11 -42°; S9 on C10 axial; C19 on C10 equatorial; C16 on C15 axial; S9 on C10 equatorial; C11 on C10 axial; C14 on C15 equatorial	0.00
2	C1-C2-C3-C4 63°; C2-C3-C4-C5 -109°; C6-C7-C8-S9 55°; C7-C8-S9-C10 66°; C8-S9-C10-C11 -75°; S9 on C10 axial; C19 on C10 equatorial; C16 on C15 axial; S9 on C10 equatorial; C11 on C10 axial; C14 on C15 equatorial	0.02
3	C1-C2-C3-C4 -62°; C2-C3-C4-C5 -76°; C6-C7-C8-S9 -125°; C7-C8-S9-C10 66°; C8-S9-C10-C11 -76°; S9 on C10 axial; C19 on C10 equatorial; C16 on C15 axial; S9 on C10 equatorial; C11 on C10 axial; C14 on C15 equatorial	1.64
4	C1-C2-C3-C4 -62°; C2-C3-C4-C5 -75°; C6-C7-C8-S9 79°; C7-C8-S9-C10 174°; C8-S9-C10-C11 -64°; S9 on C10 axial; C19 on C10 equatorial; C16 on C15 axial; S9 on C10 equatorial; C11 on C10 axial; C14 on C15 equatorial	1.64
5	C1-C2-C3-C4 -63°; C2-C3-C4-C5 -77°; C6-C7-C8-S9 78°; C7-C8-S9-C10 176°; C8-S9-C10-C11 165°; S9 on C10 axial; C19 on C10 equatorial; C16 on C15 axial; S9 on C10 equatorial; C11 on C10 axial; C14 on C15 equatorial	1.65

CCCc1ccc(CS[C@]23CCCC[C@@H]2CCNC3)cn1

conformer	shape	relative energy (kcal/mol)
1	C1-C2-C3-C4 -59°; C2-C3-C4-C5 -70°; C6-C7-C8-S9 41°; C7-C8-S9-C10 86°; C8-S9-C10-C11 30°; S9 on C10 axial; C19 on C10 equatorial; C16 on C15 equatorial; S9 on C10 axial; C11 on C10 equatorial; C14 on C15 equatorial	0.00
2	C1-C2-C3-C4 60°; C2-C3-C4-C5 74°; C6-C7-C8-S9 -60°; C7-C8-S9-C10 -62°; C8-S9-C10-C11 -48°	0.14
3	C1-C2-C3-C4 64°; C2-C3-C4-C5 -112°; C6-C7-C8-S9 -57°; C7-C8-S9-C10 -66°; C8-S9-C10-C11 -51°	0.22
4	C1-C2-C3-C4 178°; C2-C3-C4-C5 97°; C6-C7-C8-S9 -52°; C7-C8-S9-C10 -76°; C8-S9-C10-C11 -58°	0.24
5	C1-C2-C3-C4 177°; C2-C3-C4-C5 99°; C6-C7-C8-S9 129°; C7-C8-S9-C10 -88°; C8-S9-C10-C11 -70°	0.61